Calculated conformers (isolated molecules, atoms numbered as in the SMILES, hydrogens last, ±0.1 kcal/mol):

CS(=O)(=O)c1nn[nH]c1/C=N/c1ccc(O)c2onnc12:

conformer: shape | ΔE (kcal/mol)
- 1: C1-S2-C5-N6 -56°; N8-C9-C10-N11 -6°; C10-N11-C12-C13 158°; C14-C15-O16-H29 180° | 0.00
- 2: C1-S2-C5-N6 -50°; N8-C9-C10-N11 4°; C10-N11-C12-C13 -32°; C14-C15-O16-H29 -179° | 0.42
- 3: C1-S2-C5-N6 -56°; N8-C9-C10-N11 -5°; C10-N11-C12-C13 160°; C14-C15-O16-H29 -1° | 1.56
- 4: C1-S2-C5-N6 -53°; N8-C9-C10-N11 -1°; C10-N11-C12-C13 175°; C14-C15-O16-H29 0° | 1.57
- 5: C1-S2-C5-N6 49°; N8-C9-C10-N11 -3°; C10-N11-C12-C13 35°; C14-C15-O16-H29 -1° | 2.06

CS[C@H]1C=CCC[C@H]1C(C)=O:

- 1: C1-S2-C3-C4 -65°; C7-C8-C9-C10 -167° | 0.00
- 2: C1-S2-C3-C4 136°; C7-C8-C9-C10 9° | 0.34
- 3: C1-S2-C3-C4 73°; C7-C8-C9-C10 179° | 1.25
- 4: C1-S2-C3-C4 -50°; C7-C8-C9-C10 19° | 1.69
- 5: C1-S2-C3-C4 83°; C7-C8-C9-C10 12° | 2.20

CS[C@H]1C=CCC[C@@H]1C(C)=O:

- 1: C1-S2-C3-C4 -57°; C7-C8-C9-C10 110° | 0.00
- 2: C1-S2-C3-C4 81°; C7-C8-C9-C10 106° | 0.58
- 3: C1-S2-C3-C4 -65°; C7-C8-C9-C10 -81° | 0.87
- 4: C1-S2-C3-C4 61°; C7-C8-C9-C10 54° | 2.01
- 5: C1-S2-C3-C4 75°; C7-C8-C9-C10 -85° | 2.09